Bond lengths and angles, calculated (isolated molecules, atoms numbered as in the SMILES, hydrogens last):

**c1cc(NCc2cc[nH]c2)ccn1**

bond: length (Å)
C1:C2: 1.381
C2:C3: 1.403
C3-N4: 1.368
N4-C5: 1.454
C5-C6: 1.491
C6:C7: 1.425
C7:C8: 1.372
C8:N9: 1.368
N9:C10: 1.368
C3:C11: 1.399
C11:C12: 1.389
C12:N13: 1.333
N13:C1: 1.341
C10:C6: 1.374

angle: value (degrees)
C2-C1-N13: 124.6
C1-C2-C3: 119.3
C2-C3-N4: 120.7
C2-C3-C11: 116.7
N4-C3-C11: 122.5
C3-N4-C5: 122.1
N4-C5-C6: 110.1
C5-C6-C7: 126.3
C5-C6-C10: 126.6
C7-C6-C10: 107.0
C6-C7-C8: 107.5
C7-C8-N9: 107.7
C8-N9-C10: 109.8
N9-C10-C6: 108.0

**COc1ccc([C@@H]2C=CC2)cc1**

bond: length (Å)
C1-O2: 1.413
O2-C3: 1.361
C3:C4: 1.389
C4:C5: 1.397
C5:C6: 1.388
C6-C7: 1.500
C7-C8: 1.519
C8=C9: 1.339
C9-C10: 1.513
C6:C11: 1.401
C11:C12: 1.382
C12:C3: 1.397
C10-C7: 1.574

angle: value (degrees)
C1-O2-C3: 116.8
O2-C3-C4: 124.6
O2-C3-C12: 115.7
C4-C3-C12: 119.7
C3-C4-C5: 119.3
C4-C5-C6: 121.8
C5-C6-C7: 121.2
C5-C6-C11: 117.9
C7-C6-C11: 121.0
C6-C7-C8: 118.0
C6-C7-C10: 117.0
C8-C7-C10: 85.2
C7-C8-C9: 94.6
C8-C9-C10: 94.3

**CC(=O)CC(=O)/C=C\[C@@H](O)C(N)=O**

bond: length (Å)
C1-C2: 1.502
C2=O3: 1.209
C2-C4: 1.527
C4-C5: 1.516
C5=O6: 1.222
C5-C7: 1.471
C7=C8: 1.341
C8-C9: 1.503
C9-O10: 1.401
C9-C11: 1.538
C11-N12: 1.341
C11=O13: 1.220

angle: value (degrees)
C1-C2-O3: 123.3
C1-C2-C4: 116.1
O3-C2-C4: 120.6
C2-C4-C5: 107.7
C4-C5-O6: 120.3
C4-C5-C7: 116.1
O6-C5-C7: 123.6
C5-C7-C8: 124.4
C7-C8-C9: 128.1
C8-C9-O10: 109.2
C8-C9-C11: 110.6
O10-C9-C11: 108.2
C9-C11-N12: 115.7
C9-C11-O13: 119.1